## Calculated reaction enthalpies from bond strengths (isolated molecules, 298.15 K, bond dissociation enthalpies in kJ/mol, from a machine-learned potential, ±1.8 kJ/mol)

O=CCC=CO + F (hydrogen fluoride) → O=C(F)CC=CO + [H][H] (hydrogen); broken C-H in O=CCC=CO 379, F-H in F (hydrogen fluoride) 570; formed C-F in O=C(F)CC=CO 503, H-H in [H][H] (hydrogen) 435; ΔH 949 - 938 = 11 kJ/mol